Bond lengths and angles, computed (gas phase, atoms numbered as in the SMILES, hydrogens last)

N#C[C@@H](c1ccccc1)[N+](=O)[O-]:

bond     length (Å)
N1#C2    1.155
C2-C3    1.460
C3-C4    1.507
C4:C5    1.392
C5:C6    1.389
C6:C7    1.391
C7:C8    1.391
C8:C9    1.389
C3-N10   1.526
N10=O11  1.218
N10-O12  1.214
C9:C4    1.392

angle       value (degrees)
N1-C2-C3    177.7
C2-C3-C4    113.5
C2-C3-N10   109.1
C4-C3-N10   108.2
C3-C4-C5    120.7
C3-C4-C9    118.8
C5-C4-C9    120.5
C4-C5-C6    119.6
C5-C6-C7    120.1
C6-C7-C8    120.2
C7-C8-C9    120.0
C8-C9-C4    119.7
C3-N10-O11  115.4
C3-N10-O12  117.7

CC(C)(N)CN:

bond   length (Å)
C1-C2  1.524
C2-C3  1.520
C2-N4  1.464
C2-C5  1.535
C5-N6  1.462

angle     value (degrees)
C1-C2-C3  110.0
C1-C2-N4  107.7
C1-C2-C5  109.9
C3-C2-N4  108.3
C3-C2-C5  108.9
N4-C2-C5  112.0
C2-C5-N6  111.1

COc1nc(SC)cs1:

bond   length (Å)
C1-O2  1.432
O2-C3  1.331
C3:N4  1.293
N4:C5  1.385
C5-S6  1.751
S6-C7  1.804
C5:C8  1.359
C8:S9  1.727
S9:C3  1.732

angle     value (degrees)
C1-O2-C3  114.3
O2-C3-N4  125.7
O2-C3-S9  117.8
N4-C3-S9  116.6
C3-N4-C5  109.3
N4-C5-S6  120.4
N4-C5-C8  115.9
S6-C5-C8  123.6
C5-S6-C7  99.6
C5-C8-S9  110.0
C8-S9-C3  88.2